Calculated conformers (gas phase, atoms numbered as in the SMILES, hydrogens last, from a machine-learned potential, ±0.004 eV)

CC(=O)N/C=C/C=N\B(O)O

| conformer | shape | energy above the lowest (eV) |
| --- | --- | --- |
| 1 | C1-C2-N4-C5 179°; C2-N4-C5-C6 -178°; C5-C6-C7-N8 -178°; C7-N8-B9-O10 -66°; N8-B9-O10-H19 -172° | 0.000 |
| 2 | C1-C2-N4-C5 178°; C2-N4-C5-C6 -180°; C5-C6-C7-N8 -179°; C7-N8-B9-O10 -92°; N8-B9-O10-H19 1° | 0.037 |
| 3 | C1-C2-N4-C5 0°; C2-N4-C5-C6 -180°; C5-C6-C7-N8 -178°; C7-N8-B9-O10 119°; N8-B9-O10-H19 1° | 0.060 |

CC(=O)N/C=C\C=N\B(O)O

| conformer | shape | energy above the lowest (eV) |
| --- | --- | --- |
| 1 | C1-C2-N4-C5 179°; C2-N4-C5-C6 -179°; C5-C6-C7-N8 0°; C7-N8-B9-O10 0°; N8-B9-O10-H19 180°; hydrogen bond N4-H···N8 1.93 Å | 0.000 |
| 2 | C1-C2-N4-C5 0°; C2-N4-C5-C6 -180°; C5-C6-C7-N8 0°; C7-N8-B9-O10 -178°; N8-B9-O10-H19 0°; hydrogen bond N4-H···N8 1.92 Å | 0.092 |
| 3 | C1-C2-N4-C5 178°; C2-N4-C5-C6 179°; C5-C6-C7-N8 0°; C7-N8-B9-O10 -92°; N8-B9-O10-H19 3°; hydrogen bond N4-H···N8 1.97 Å | 0.095 |